# Isomers, computed (isolated molecules, 298.15 K)

## C16H17NO (±0.8 kcal/mol)

| isomer | enthalpy above the lowest of these (kcal/mol) |
| --- | --- |
| NC(=O)CCc1cccc(Cc2ccccc2)c1 | 0.0 |
| NC(=O)c1cccc(CCCc2ccccc2)c1 | 1.5 |
| CC(=O)NCCc1cccc(-c2ccccc2)c1 | 3.5 |
| CC(=O)Nc1cccc(CCc2ccccc2)c1 | 5.0 |
| COc1ccc(-c2cccc(/C=C/CN)c2)cc1 | 41.1 |

## C4H8ClNO2S (±0.19 kcal/mol)

| isomer | enthalpy above the lowest of these (kcal/mol) |
| --- | --- |
| C[S@@](=O)[C@@H](CCCl)N=O | 0.0 |
| C[S@@](=O)[C@H](CCCl)N=O | 1.0 |

## C7H13F2N (±0.5 kcal/mol)

| isomer | enthalpy above the lowest of these (kcal/mol) |
| --- | --- |
| CN1CCC[C@@H](C(F)F)C1 | 0.0 |
| CNC1(C(F)F)CCCC1 | 1.6 |

## C10H7N3O3 (±0.3 kcal/mol)

| isomer | enthalpy above the lowest of these (kcal/mol) |
| --- | --- |
| O=C(O)c1cncc2c(/C=N/O)cncc12 | 0.0 |
| O=C(O)c1cncc2c(/C=N\O)cncc12 | 2.3 |

## C7H6O3 (±0.2 kcal/mol)

| isomer | enthalpy above the lowest of these (kcal/mol) |
| --- | --- |
| C#C/C=C/C(=O)CC(=O)O | 0.0 |
| C#C/C=C\C(=O)CC(=O)O | 1.2 |

## C8H12O3 (±0.5 kcal/mol)

| isomer | enthalpy above the lowest of these (kcal/mol) |
| --- | --- |
| C=CCCC(=O)OC(=O)CC | 0.0 |
| C=C(C)[C@@H](CC=O)CC(=O)O | 1.4 |
| C=CC[C@@H](CC=O)CC(=O)O | 3.6 |
| C=CC/C=C/[C@@H](O)C(=O)OC | 24.9 |
| O=C(O)CC=C=CCCCO | 27.3 |
| COCC(=O)/C=C\CC(C)=O | 28.1 |
| CC(=O)OCO/C=C\C1CC1 | 32.3 |
| C#C[C@@H](CCOC)OC(C)=O | 45.6 |